**Conformers, calculated (isolated molecules, atoms numbered as in the SMILES, hydrogens last, ±0.4 kJ/mol)**

CC[C@@H](O)/C=C\C(=O)C(C)C:

{"conformer": "1", "shape": "C1-C2-C3-O4 63°; C2-C3-O4-H18 -168°; C2-C3-C5-C6 168°; C5-C6-C7-O8 20°; C6-C7-C9-C10 67°; hydrogen bond O4-H···O8 1.97 Å", "relative_energy_kj_per_mol": 0.0}
{"conformer": "2", "shape": "C1-C2-C3-O4 -55°; C2-C3-O4-H18 -167°; C2-C3-C5-C6 169°; C5-C6-C7-O8 19°; C6-C7-C9-C10 69°; hydrogen bond O4-H···O8 1.94 Å", "relative_energy_kj_per_mol": 3.0}
{"conformer": "3", "shape": "C1-C2-C3-O4 -56°; C2-C3-O4-H18 -168°; C2-C3-C5-C6 174°; C5-C6-C7-O8 14°; C6-C7-C9-C10 159°; hydrogen bond O4-H···O8 1.91 Å", "relative_energy_kj_per_mol": 3.5}
{"conformer": "4", "shape": "C1-C2-C3-O4 174°; C2-C3-O4-H18 -168°; C2-C3-C5-C6 166°; C5-C6-C7-O8 22°; C6-C7-C9-C10 -72°; hydrogen bond O4-H···O8 2.01 Å", "relative_energy_kj_per_mol": 5.2}
{"conformer": "5", "shape": "C1-C2-C3-O4 172°; C2-C3-O4-H18 66°; C2-C3-C5-C6 -84°; C5-C6-C7-O8 3°; C6-C7-C9-C10 163°; hydrogen bond O4-H···O8 1.80 Å", "relative_energy_kj_per_mol": 6.1}

CS(=O)(=O)[C@@H]1CSc2ncccc21:

{"conformer": "1", "shape": "C1-S2-C5-C6 69°", "relative_energy_kj_per_mol": 0.0}
{"conformer": "2", "shape": "C1-S2-C5-C6 -61°", "relative_energy_kj_per_mol": 12.5}
{"conformer": "3", "shape": "C1-S2-C5-C6 -67°", "relative_energy_kj_per_mol": 16.7}
{"conformer": "4", "shape": "C1-S2-C5-C6 -179°", "relative_energy_kj_per_mol": 17.6}
{"conformer": "5", "shape": "C1-S2-C5-C6 -156°", "relative_energy_kj_per_mol": 20.7}

CO[C@@](O)(C[SiH3])c1ccc(C#N)cc1:

{"conformer": "1", "shape": "C1-O2-C3-O4 58°; O2-C3-O4-H18 64°; O2-C3-C5-Si6 -50°; O2-C3-C7-C8 137°", "relative_energy_kj_per_mol": 0.0}
{"conformer": "2", "shape": "C1-O2-C3-O4 59°; O2-C3-O4-H18 64°; O2-C3-C5-Si6 -179°; O2-C3-C7-C8 135°", "relative_energy_kj_per_mol": 3.7}
{"conformer": "3", "shape": "C1-O2-C3-O4 53°; O2-C3-O4-H18 69°; O2-C3-C5-Si6 60°; O2-C3-C7-C8 150°", "relative_energy_kj_per_mol": 5.7}
{"conformer": "4", "shape": "C1-O2-C3-O4 -65°; O2-C3-O4-H18 -56°; O2-C3-C5-Si6 171°; O2-C3-C7-C8 143°", "relative_energy_kj_per_mol": 7.4}

CN(C)[C@@H]1CCC=C1OC(F)(F)F:

{"conformer": "1", "shape": "C1-N2-C4-C5 66°; C7-C8-O9-C10 -1°; C8-O9-C10-F11 61°", "relative_energy_kj_per_mol": 0.0}
{"conformer": "2", "shape": "C1-N2-C4-C5 -74°; C7-C8-O9-C10 -4°; C8-O9-C10-F11 61°", "relative_energy_kj_per_mol": 0.5}
{"conformer": "3", "shape": "C1-N2-C4-C5 -158°; C7-C8-O9-C10 -2°; C8-O9-C10-F11 -60°", "relative_energy_kj_per_mol": 2.2}
{"conformer": "4", "shape": "C1-N2-C4-C5 158°; C7-C8-O9-C10 -2°; C8-O9-C10-F11 61°", "relative_energy_kj_per_mol": 5.3}
{"conformer": "5", "shape": "C1-N2-C4-C5 -158°; C7-C8-O9-C10 85°; C8-O9-C10-F11 175°", "relative_energy_kj_per_mol": 6.8}

CC(=O)NC(=O)[C@@H]1N[C@@H](C=O)Nc2cc(F)cc(C)c21:

{"conformer": "1", "shape": "C1-C2-N4-C5 3°; C2-N4-C5-O6 -1°; N4-C5-C7-N8 -32°; N8-C9-C10-O11 122°", "relative_energy_kj_per_mol": 0.0}
{"conformer": "2", "shape": "C1-C2-N4-C5 0°; C2-N4-C5-O6 -4°; N4-C5-C7-N8 142°; N8-C9-C10-O11 127°", "relative_energy_kj_per_mol": 7.3}
{"conformer": "3", "shape": "C1-C2-N4-C5 1°; C2-N4-C5-O6 1°; N4-C5-C7-N8 106°; N8-C9-C10-O11 125°", "relative_energy_kj_per_mol": 10.9}
{"conformer": "4", "shape": "C1-C2-N4-C5 3°; C2-N4-C5-O6 -2°; N4-C5-C7-N8 128°; N8-C9-C10-O11 126°", "relative_energy_kj_per_mol": 10.9}

C[Si](C)(C)[C@@H]1NC(=O)[C@@H]1c1ccco1:

{"conformer": "1", "shape": "C1-Si2-C5-N6 61°; C7-C9-C10-C11 14°", "relative_energy_kj_per_mol": 0.0}
{"conformer": "2", "shape": "C1-Si2-C5-N6 154°; C7-C9-C10-C11 138°", "relative_energy_kj_per_mol": 7.4}